Conformers (calculated, isolated molecules, atoms numbered as in the SMILES, hydrogens last, machine-learned potential, ±0.1 kcal/mol):

**CS(=O)(=O)[C@H]1N[C@@H](O)C[C@H]2COCN[C@H]2[C@H]1C=O**

conformer	shape	ΔE (kcal/mol)
1	C1-S2-C5-N6 86°; N6-C7-O8-H25 71°; C15-C16-C17-O18 176°; C9 on C10 axial; C16 on C15 equatorial; hydrogen bond O8-H···O3 1.99 Å	0.00
2	C1-S2-C5-N6 54°; N6-C7-O8-H25 163°; C15-C16-C17-O18 10°; C9 on C10 axial; C16 on C15 equatorial; hydrogen bond N6-H···N14 2.21 Å	2.44
3	C1-S2-C5-N6 -62°; N6-C7-O8-H25 110°; C15-C16-C17-O18 -57°; C9 on C10 axial; C16 on C15 equatorial; hydrogen bond O8-H···N14 1.85 Å; hydrogen bond N14-H···O18 2.09 Å	2.62
4	C1-S2-C5-N6 -163°; N6-C7-O8-H25 71°; C15-C16-C17-O18 -1°; C9 on C10 axial; C16 on C15 equatorial; hydrogen bond O8-H···O4 1.97 Å; hydrogen bond N14-H···O18 2.20 Å	3.07
5	C1-S2-C5-N6 55°; N6-C7-O8-H25 155°; C15-C16-C17-O18 -81°; C9 on C10 axial; C16 on C15 equatorial; hydrogen bond N14-H···O18 2.27 Å	4.88

**CS(=O)(=O)[C@H]1N[C@H](OC(F)(F)F)[C@H]2CC[C@@H]2N1CCO**

conformer	shape	ΔE (kcal/mol)
1	C1-S2-C5-N6 53°; N6-C7-O8-C9 96°; C7-O8-C9-F10 -56°; C16-N17-C18-C19 143°; N17-C18-C19-O20 58°; hydrogen bond O20-H···O4 2.02 Å	0.00
2	C1-S2-C5-N6 175°; N6-C7-O8-C9 152°; C7-O8-C9-F10 175°; C16-N17-C18-C19 157°; N17-C18-C19-O20 -56°; S2 on C5 axial; O8 on C7 equatorial; C14 on C13 equatorial; C15 on C16 equatorial; C18 on N17 axial; hydrogen bond O20-H···N17 2.25 Å	0.73
3	C1-S2-C5-N6 54°; N6-C7-O8-C9 97°; C7-O8-C9-F10 -56°; C16-N17-C18-C19 -77°; N17-C18-C19-O20 -53°; S2 on C5 axial; O8 on C7 equatorial; C14 on C13 equatorial; C15 on C16 equatorial; C18 on N17 equatorial; hydrogen bond O20-H···N17 2.22 Å	0.84
4	C1-S2-C5-N6 140°; N6-C7-O8-C9 152°; C7-O8-C9-F10 175°; C16-N17-C18-C19 -160°; N17-C18-C19-O20 54°; S2 on C5 axial; O8 on C7 equatorial; C14 on C13 equatorial; C15 on C16 equatorial; C18 on N17 equatorial; hydrogen bond O20-H···N17 2.25 Å	3.85
5	C1-S2-C5-N6 146°; N6-C7-O8-C9 -87°; C7-O8-C9-F10 174°; C16-N17-C18-C19 -75°; N17-C18-C19-O20 -55°; S2 on C5 axial; O8 on C7 equatorial; C14 on C13 equatorial; C15 on C16 equatorial; C18 on N17 equatorial; hydrogen bond N6-H···O3 2.28 Å; hydrogen bond O20-H···N17 2.26 Å	4.46